## Conformers, calculated (gas phase, atoms numbered as in the SMILES, hydrogens last, machine-learned potential, ±0.4 kJ/mol)

### NCCC(=S)c1ccc(Cl)cc1

| conformer | shape | ΔE (kJ/mol) |
| --- | --- | --- |
| 1 | H13-N1-C2-C3 -171°; N1-C2-C3-C4 -64°; C2-C3-C4-S5 -70°; C3-C4-C6-C7 -25° | 0.00 |
| 2 | H13-N1-C2-C3 58°; N1-C2-C3-C4 66°; C2-C3-C4-S5 -98°; C3-C4-C6-C7 6° | 1.24 |
| 3 | H13-N1-C2-C3 177°; N1-C2-C3-C4 -174°; C2-C3-C4-S5 -92°; C3-C4-C6-C7 -5° | 2.69 |
| 4 | H13-N1-C2-C3 66°; N1-C2-C3-C4 177°; C2-C3-C4-S5 100°; C3-C4-C6-C7 174° | 2.74 |

### O=[N+]([O-])/C=C/[C@H](O)C1CC1

| conformer | shape | ΔE (kJ/mol) |
| --- | --- | --- |
| 1 | O1-N2-C4-C5 -178°; C4-C5-C6-O7 4°; C5-C6-O7-H14 -168°; C5-C6-C8-C9 -155° | 0.00 |
| 2 | O1-N2-C4-C5 -179°; C4-C5-C6-O7 0°; C5-C6-O7-H14 165°; C5-C6-C8-C9 80° | 6.48 |
| 3 | O1-N2-C4-C5 -180°; C4-C5-C6-O7 -127°; C5-C6-O7-H14 -165°; C5-C6-C8-C9 -89° | 6.64 |
| 4 | O1-N2-C4-C5 178°; C4-C5-C6-O7 -124°; C5-C6-O7-H14 60°; C5-C6-C8-C9 82° | 8.27 |
| 5 | O1-N2-C4-C5 0°; C4-C5-C6-O7 10°; C5-C6-O7-H14 -152°; C5-C6-C8-C9 -21° | 8.77 |

### C#Cc1nc2ccc(C=C)cc2[nH]1

| conformer | shape | ΔE (kJ/mol) |
| --- | --- | --- |
| 1 | C7-C8-C9-C10 0° | 0.00 |
| 2 | C7-C8-C9-C10 -165° | 1.16 |

### C=C(C)[C@H](CB(O)O)OC(C)=O

| conformer | shape | ΔE (kJ/mol) |
| --- | --- | --- |
| 1 | C1-C2-C4-C5 -120°; C2-C4-C5-B6 169°; C4-C5-B6-O7 -5°; C5-B6-O7-H21 7°; C5-B6-O8-H22 179°; hydrogen bond O7-H···O12 1.86 Å | 0.00 |
| 2 | C1-C2-C4-C5 -121°; C2-C4-C5-B6 60°; C4-C5-B6-O7 -20°; C5-B6-O7-H21 0°; C5-B6-O8-H22 178° | 7.91 |
| 3 | C1-C2-C4-C5 -120°; C2-C4-C5-B6 170°; C4-C5-B6-O7 -6°; C5-B6-O7-H21 6°; C5-B6-O8-H22 -1°; hydrogen bond O7-H···O12 1.89 Å | 12.02 |

### COc1ccc([C@H](O)/C=C/C(C)=O)cc1

| conformer | shape | ΔE (kJ/mol) |
| --- | --- | --- |
| 1 | C1-O2-C3-C4 180°; C5-C6-C7-O8 57°; C6-C7-O8-H22 47°; C6-C7-C9-C10 120°; C9-C10-C11-C12 1° | 0.00 |
| 2 | C1-O2-C3-C4 179°; C5-C6-C7-O8 -125°; C6-C7-O8-H22 47°; C6-C7-C9-C10 120°; C9-C10-C11-C12 1° | 0.40 |
| 3 | C1-O2-C3-C4 0°; C5-C6-C7-O8 56°; C6-C7-O8-H22 46°; C6-C7-C9-C10 118°; C9-C10-C11-C12 179° | 0.91 |
| 4 | C1-O2-C3-C4 0°; C5-C6-C7-O8 -137°; C6-C7-O8-H22 50°; C6-C7-C9-C10 -110°; C9-C10-C11-C12 2° | 1.86 |
| 5 | C1-O2-C3-C4 0°; C5-C6-C7-O8 48°; C6-C7-O8-H22 51°; C6-C7-C9-C10 -15°; C9-C10-C11-C12 1° | 2.47 |

### COc1ccc([C@H](O)/C=C\C(C)=O)cc1

| conformer | shape | ΔE (kJ/mol) |
| --- | --- | --- |
| 1 | C1-O2-C3-C4 0°; C5-C6-C7-O8 13°; C6-C7-O8-H22 168°; C6-C7-C9-C10 -166°; C9-C10-C11-C12 161°; hydrogen bond O8-H···O13 1.97 Å | 0.00 |
| 2 | C1-O2-C3-C4 -179°; C5-C6-C7-O8 36°; C6-C7-O8-H22 168°; C6-C7-C9-C10 -165°; C9-C10-C11-C12 160°; hydrogen bond O8-H···O13 1.99 Å | 1.19 |
| 3 | C1-O2-C3-C4 -2°; C5-C6-C7-O8 -143°; C6-C7-O8-H22 55°; C6-C7-C9-C10 -97°; C9-C10-C11-C12 -167° | 2.35 |
| 4 | C1-O2-C3-C4 -180°; C5-C6-C7-O8 -144°; C6-C7-O8-H22 57°; C6-C7-C9-C10 -98°; C9-C10-C11-C12 -166° | 2.87 |